Computed forces (eV/Å, ±0.009) and positions (Å), a distorted molecule. Atoms in the order of the SMILES, hydrogens last

CC(=O)O[C@H]1CC[C@@H]1N(C)C:

Energy above the relaxed shape: 0.258 eV

atom	Fx (eV/Å)	Fy (eV/Å)	Fz (eV/Å)	x (Å)	y (Å)	z (Å)
C1	-0.005	0.016	0.014	-0.269	3.726	1.115
C2	-0.004	0.000	0.006	0.087	2.326	1.515
O3	0.002	0.008	-0.009	0.572	1.998	2.567
O4	-0.036	-0.085	0.047	-0.210	1.453	0.533
C5	0.006	-0.258	0.759	0.087	0.088	0.831
C6	-2.019	0.773	-5.892	-0.813	-0.676	1.872
C7	0.219	0.189	0.705	-0.724	-1.877	0.833
C8	-0.291	0.108	0.523	-0.291	-0.893	-0.276
N9	0.030	0.019	0.029	0.749	-1.312	-1.182
C10	0.016	0.009	-0.005	1.165	-0.203	-2.023
C11	-0.010	-0.028	0.014	0.289	-2.418	-2.001
H12	-0.002	-0.008	-0.008	-0.036	4.404	1.927
H13	0.008	0.000	0.003	-1.329	3.779	0.872
H14	0.002	-0.002	-0.002	0.288	4.004	0.222
H15	0.090	0.042	-0.098	1.134	-0.011	1.112
H16	0.826	-0.352	0.492	-1.840	-0.236	1.768
H17	1.172	-0.383	3.452	-0.508	-0.777	2.817
H18	-0.009	0.042	0.065	-1.616	-2.472	0.659
H19	0.020	-0.098	-0.106	0.108	-2.525	1.102
H20	0.009	-0.005	-0.007	-1.179	-0.510	-0.807
H21	-0.023	0.002	0.016	1.984	-0.522	-2.667
H22	0.008	-0.003	0.004	0.345	0.166	-2.658
H23	0.001	-0.006	0.001	1.512	0.623	-1.405
H24	0.009	0.004	-0.005	-0.016	-3.248	-1.365
H25	-0.011	0.003	-0.006	-0.564	-2.137	-2.638
H26	-0.007	0.010	0.009	1.100	-2.757	-2.645

Bond to hydrogen, length, relaxed length, force on H away from its neighbour:
C1–H12 1.083 1.083 -0.011
C1–H13 1.089 1.089 -0.008
C1–H14 1.089 1.089 0.002
C5–H15 1.089 1.089 0.057
C6–H16 1.122 1.089 -0.940
C6–H17 0.998 1.085 3.665
C7–H18 1.086 1.086 -0.026
C7–H19 1.088 1.088 0.047
C8–H20 1.103 1.103 -0.006
C10–H21 1.090 1.090 -0.027
C10–H22 1.101 1.101 -0.009
C10–H23 1.088 1.088 -0.004
C11–H24 1.089 1.089 -0.008
C11–H25 1.101 1.101 0.013
C11–H26 1.090 1.090 -0.014